Bond lengths and angles (computed, isolated molecules, atoms numbered as in the SMILES, hydrogens last)

CC(=O)[C@H](C)N=O

{"bond": "C1-C2", "length_angstrom": 1.502}
{"bond": "C2=O3", "length_angstrom": 1.207}
{"bond": "C2-C4", "length_angstrom": 1.535}
{"bond": "C4-C5", "length_angstrom": 1.514}
{"bond": "C4-N6", "length_angstrom": 1.490}
{"bond": "N6=O7", "length_angstrom": 1.207}

{"angle": "C1-C2-O3", "value_degrees": 123.1}
{"angle": "C1-C2-C4", "value_degrees": 116.5}
{"angle": "O3-C2-C4", "value_degrees": 120.4}
{"angle": "C2-C4-C5", "value_degrees": 112.2}
{"angle": "C2-C4-N6", "value_degrees": 108.1}
{"angle": "C5-C4-N6", "value_degrees": 108.2}
{"angle": "C4-N6-O7", "value_degrees": 113.7}

CC(=O)[C@H](CC(F)F)N=O

{"bond": "C1-C2", "length_angstrom": 1.500}
{"bond": "C2=O3", "length_angstrom": 1.206}
{"bond": "C2-C4", "length_angstrom": 1.537}
{"bond": "C4-C5", "length_angstrom": 1.510}
{"bond": "C5-C6", "length_angstrom": 1.505}
{"bond": "C6-F7", "length_angstrom": 1.357}
{"bond": "C6-F8", "length_angstrom": 1.366}
{"bond": "C4-N9", "length_angstrom": 1.507}
{"bond": "N9=O10", "length_angstrom": 1.203}

{"angle": "C1-C2-O3", "value_degrees": 123.5}
{"angle": "C1-C2-C4", "value_degrees": 116.6}
{"angle": "O3-C2-C4", "value_degrees": 120.0}
{"angle": "C2-C4-C5", "value_degrees": 112.9}
{"angle": "C2-C4-N9", "value_degrees": 105.8}
{"angle": "C5-C4-N9", "value_degrees": 115.5}
{"angle": "C4-C5-C6", "value_degrees": 113.2}
{"angle": "C5-C6-F7", "value_degrees": 109.2}
{"angle": "C5-C6-F8", "value_degrees": 109.7}
{"angle": "F7-C6-F8", "value_degrees": 107.0}
{"angle": "C4-N9-O10", "value_degrees": 113.9}

CC(=O)[C@H](CCl)N=O

{"bond": "C1-C2", "length_angstrom": 1.497}
{"bond": "C2=O3", "length_angstrom": 1.205}
{"bond": "C2-C4", "length_angstrom": 1.541}
{"bond": "C4-C5", "length_angstrom": 1.506}
{"bond": "C5-Cl6", "length_angstrom": 1.783}
{"bond": "C4-N7", "length_angstrom": 1.504}
{"bond": "N7=O8", "length_angstrom": 1.204}

{"angle": "C1-C2-O3", "value_degrees": 124.2}
{"angle": "C1-C2-C4", "value_degrees": 116.1}
{"angle": "O3-C2-C4", "value_degrees": 119.7}
{"angle": "C2-C4-C5", "value_degrees": 112.8}
{"angle": "C2-C4-N7", "value_degrees": 104.1}
{"angle": "C5-C4-N7", "value_degrees": 113.9}
{"angle": "C4-C5-Cl6", "value_degrees": 108.8}
{"angle": "C4-N7-O8", "value_degrees": 113.6}

CC(=O)[C@H](CF)N=O

{"bond": "C1-C2", "length_angstrom": 1.500}
{"bond": "C2=O3", "length_angstrom": 1.208}
{"bond": "C2-C4", "length_angstrom": 1.535}
{"bond": "C4-C5", "length_angstrom": 1.507}
{"bond": "C5-F6", "length_angstrom": 1.385}
{"bond": "C4-N7", "length_angstrom": 1.495}
{"bond": "N7=O8", "length_angstrom": 1.205}

{"angle": "C1-C2-O3", "value_degrees": 123.3}
{"angle": "C1-C2-C4", "value_degrees": 116.6}
{"angle": "O3-C2-C4", "value_degrees": 120.1}
{"angle": "C2-C4-C5", "value_degrees": 111.1}
{"angle": "C2-C4-N7", "value_degrees": 108.0}
{"angle": "C5-C4-N7", "value_degrees": 108.4}
{"angle": "C4-C5-F6", "value_degrees": 108.6}
{"angle": "C4-N7-O8", "value_degrees": 113.5}

CC(=O)[C@H](Cc1ccco1)N=O

{"bond": "C1-C2", "length_angstrom": 1.499}
{"bond": "C2=O3", "length_angstrom": 1.207}
{"bond": "C2-C4", "length_angstrom": 1.537}
{"bond": "C4-C5", "length_angstrom": 1.515}
{"bond": "C5-C6", "length_angstrom": 1.484}
{"bond": "C6:C7", "length_angstrom": 1.356}
{"bond": "C7:C8", "length_angstrom": 1.433}
{"bond": "C8:C9", "length_angstrom": 1.353}
{"bond": "C9:O10", "length_angstrom": 1.362}
{"bond": "C4-N11", "length_angstrom": 1.508}
{"bond": "N11=O12", "length_angstrom": 1.203}
{"bond": "O10:C6", "length_angstrom": 1.367}

{"angle": "C1-C2-O3", "value_degrees": 123.7}
{"angle": "C1-C2-C4", "value_degrees": 116.1}
{"angle": "O3-C2-C4", "value_degrees": 120.2}
{"angle": "C2-C4-C5", "value_degrees": 113.4}
{"angle": "C2-C4-N11", "value_degrees": 104.2}
{"angle": "C5-C4-N11", "value_degrees": 114.8}
{"angle": "C4-C5-C6", "value_degrees": 111.0}
{"angle": "C5-C6-C7", "value_degrees": 133.7}
{"angle": "C5-C6-O10", "value_degrees": 116.2}
{"angle": "C7-C6-O10", "value_degrees": 110.1}
{"angle": "C6-C7-C8", "value_degrees": 106.4}
{"angle": "C7-C8-C9", "value_degrees": 106.1}
{"angle": "C8-C9-O10", "value_degrees": 110.6}
{"angle": "C9-O10-C6", "value_degrees": 106.9}

CC(=O)C[C@H](CCO)N=O

{"bond": "C1-C2", "length_angstrom": 1.503}
{"bond": "C2=O3", "length_angstrom": 1.212}
{"bond": "C2-C4", "length_angstrom": 1.513}
{"bond": "C4-C5", "length_angstrom": 1.523}
{"bond": "C5-C6", "length_angstrom": 1.526}
{"bond": "C6-C7", "length_angstrom": 1.520}
{"bond": "C7-O8", "length_angstrom": 1.425}
{"bond": "C5-N9", "length_angstrom": 1.494}
{"bond": "N9=O10", "length_angstrom": 1.207}

{"angle": "C1-C2-O3", "value_degrees": 122.4}
{"angle": "C1-C2-C4", "value_degrees": 115.7}
{"angle": "O3-C2-C4", "value_degrees": 121.9}
{"angle": "C2-C4-C5", "value_degrees": 113.3}
{"angle": "C4-C5-C6", "value_degrees": 115.7}
{"angle": "C4-C5-N9", "value_degrees": 105.2}
{"angle": "C6-C5-N9", "value_degrees": 107.2}
{"angle": "C5-C6-C7", "value_degrees": 115.4}
{"angle": "C6-C7-O8", "value_degrees": 112.7}
{"angle": "C5-N9-O10", "value_degrees": 113.3}